# Bond dissociation enthalpies, computed (isolated molecules, 298.15 K, machine-learned potential, ±0.5 kcal/mol)

## CCC1CCSN1

bond: radicals formed; bond dissociation enthalpy (kcal/mol)
C-H: [CH2]CC1CCSN1 + hydrogen atom ([H]); 101.4
C-H: C[CH]C1CCSN1 + hydrogen atom ([H]); 99.0
C-H: CCC1[CH]CSN1 + hydrogen atom ([H]); 98.4
C-H: CC[C]1CCSN1 + hydrogen atom ([H]); 94.7
C-H: CCC1C[CH]SN1 + hydrogen atom ([H]); 91.6
C-C: methyl radical ([CH3]) + [CH2]C1CCSN1; 90.5
C-C: ethyl radical ([CH2]C) + [CH]1CCSN1; 85.5
N-H: CCC1CCS[N]1 + hydrogen atom ([H]); 78.4

## C=CCc1ccc(-c2ccc(OC)cc2)s1

C-C: C=CCc1cc[c]s1 + COc1cc[c]cc1; 124.2
C-H: C=CCc1[c]cc(-c2ccc(OC)cc2)s1 + hydrogen atom ([H]); 115.1
C-H: C=CCc1c[c]c(-c2ccc(OC)cc2)s1 + hydrogen atom ([H]); 114.7
C-H: C=CCc1ccc(-c2c[c]c(OC)cc2)s1 + hydrogen atom ([H]); 112.6
C-H: C=CCc1ccc(-c2[c]cc(OC)cc2)s1 + hydrogen atom ([H]); 112.4
C-H: [CH]=CCc1ccc(-c2ccc(OC)cc2)s1 + hydrogen atom ([H]); 111.3
C-H: C=[C]Cc1ccc(-c2ccc(OC)cc2)s1 + hydrogen atom ([H]); 108.2
C-O: C=CCc1ccc(-c2cc[c]cc2)s1 + methoxy radical (C[O]); 102.0
C-H: [CH2]Oc1ccc(-c2ccc(CC=C)s2)cc1 + hydrogen atom ([H]); 97.5
C-C: allyl radical ([CH2]C=C) + COc1ccc(-c2cc[c]s2)cc1; 93.1
C-C: vinyl radical ([CH]=C) + [CH2]c1ccc(-c2ccc(OC)cc2)s1; 83.7
C-H: C=C[CH]c1ccc(-c2ccc(OC)cc2)s1 + hydrogen atom ([H]); 76.6
C-O: C=CCc1ccc(-c2ccc([O])cc2)s1 + methyl radical ([CH3]); 60.5